Conformers, computed (isolated molecules, atoms numbered as in the SMILES, hydrogens last, machine-learned potential, ±0.1 kcal/mol)

**S[C@H]1CCC[C@H](Cl)C1**

conformer: shape | energy above the lowest (kcal/mol)
- 1: H9-S1-C2-C3 -61°; S1 on C2 equatorial; Cl7 on C6 axial | 0.00
- 2: H9-S1-C2-C3 63°; S1 on C2 equatorial; Cl7 on C6 axial | 0.37
- 3: H9-S1-C2-C3 173°; S1 on C2 axial; Cl7 on C6 equatorial | 0.85
- 4: H9-S1-C2-C3 62°; S1 on C2 axial; Cl7 on C6 equatorial | 1.00
- 5: H9-S1-C2-C3 -61°; S1 on C2 axial; Cl7 on C6 equatorial | 1.27

19
S[C@H]1CCC[C@H](Cl)C1 conformer 1, 0.00 kcal/mol
S 0.38 2.69 1.30
C 0.36 1.22 0.23
C 1.08 0.04 0.87
C 1.08 -1.17 -0.07
C -0.34 -1.55 -0.47
C -1.10 -0.38 -1.07
Cl -0.39 0.03 -2.69
C -1.06 0.85 -0.17
H -0.27 2.14 2.33
H 0.91 1.55 -0.65
H 2.10 0.33 1.13
H 0.57 -0.22 1.80
H 1.57 -2.01 0.41
H 1.66 -0.93 -0.97
H -0.34 -2.39 -1.16
H -0.89 -1.86 0.42
H -2.12 -0.65 -1.29
H -1.55 1.69 -0.66
H -1.63 0.61 0.73

19
S[C@H]1CCC[C@H](Cl)C1 conformer 2, 0.37 kcal/mol
S -0.50 -2.37 -1.70
C -0.09 -1.18 -0.39
C 1.07 -0.27 -0.77
C 1.32 0.77 0.32
C 0.06 1.59 0.59
C -1.13 0.71 0.92
Cl -0.89 -0.06 2.54
C -1.36 -0.37 -0.13
H 0.67 -3.02 -1.69
H 0.15 -1.74 0.51
H 0.83 0.22 -1.72
H 1.96 -0.87 -0.94
H 1.63 0.27 1.24
H 2.13 1.43 0.02
H 0.22 2.31 1.39
H -0.20 2.16 -0.31
H -2.03 1.31 1.04
H -2.18 -1.02 0.17
H -1.66 0.13 -1.06

19
S[C@H]1CCC[C@H](Cl)C1 conformer 3, 0.85 kcal/mol
S 0.46 -1.70 -1.75
C -0.06 -1.35 -0.03
C 1.12 -0.73 0.71
C 1.41 0.69 0.23
C 0.17 1.57 0.35
C -0.98 0.96 -0.43
Cl -2.45 1.98 -0.27
C -1.29 -0.45 0.05
H -0.65 -2.36 -2.11
H -0.30 -2.31 0.43
H 0.86 -0.69 1.77
H 2.00 -1.36 0.61
H 2.22 1.12 0.81
H 1.75 0.67 -0.81
H 0.37 2.58 -0.02
H -0.13 1.66 1.40
H -0.75 0.95 -1.50
H -2.12 -0.86 -0.53
H -1.62 -0.39 1.09

19
S[C@H]1CCC[C@H](Cl)C1 conformer 4, 1.00 kcal/mol
S 1.85 -0.76 1.46
C 0.25 -1.15 0.68
C -0.87 -0.20 1.11
C -0.67 1.22 0.59
C -0.51 1.22 -0.93
C 0.64 0.32 -1.34
Cl 0.81 0.30 -3.12
C 0.44 -1.10 -0.84
H 1.46 -0.96 2.72
H -0.00 -2.17 0.96
H -1.81 -0.60 0.72
H -0.95 -0.20 2.20
H -1.52 1.84 0.87
H 0.22 1.65 1.05
H -0.33 2.23 -1.30
H -1.42 0.86 -1.41
H 1.59 0.72 -0.97
H 1.27 -1.73 -1.14
H -0.46 -1.50 -1.31

**[N-]=[N+]=C[C@H]1CCC[C@@H](C=O)C1**

- 1: N2-C3-C4-C5 -22°; C7-C8-C9-O10 0°; C3 on C4 equatorial; C9 on C8 equatorial | 0.00
- 2: N2-C3-C4-C5 119°; C7-C8-C9-O10 2°; C3 on C4 equatorial; C9 on C8 equatorial | 0.04
- 3: N2-C3-C4-C5 -110°; C7-C8-C9-O10 0°; C3 on C4 equatorial; C9 on C8 equatorial | 0.18
- 4: N2-C3-C4-C5 119°; C7-C8-C9-O10 -121°; C3 on C4 equatorial; C9 on C8 equatorial | 0.57
- 5: N2-C3-C4-C5 20°; C7-C8-C9-O10 119° | 5.81

**[N-]=[N+]=C[C@H]1CCC[C@H](c2ccccc2)C1**

- 1: N2-C3-C4-C5 -141°; C7-C8-C9-C10 -56°; C3 on C4 axial; C9 on C8 equatorial | 0.00
- 2: N2-C3-C4-C5 21°; C7-C8-C9-C10 -63°; C3 on C4 axial; C9 on C8 equatorial | 0.23
- 3: N2-C3-C4-C5 118°; C7-C8-C9-C10 -62°; C3 on C4 axial; C9 on C8 equatorial | 1.26
- 4: N2-C3-C4-C5 -108°; C7-C8-C9-C10 7°; C3 on C4 equatorial; C9 on C8 axial | 2.44
- 5: N2-C3-C4-C5 -60°; C7-C8-C9-C10 -128°; C3 on C4 equatorial; C9 on C8 axial | 2.61

**[N-]=[N+]=C[C@H]1CCC[C@@H](c2ccccc2)C1**

- 1: N2-C3-C4-C5 -23°; C7-C8-C9-C10 -119°; C3 on C4 equatorial; C9 on C8 equatorial | 0.00
- 2: N2-C3-C4-C5 118°; C7-C8-C9-C10 61°; C3 on C4 equatorial; C9 on C8 equatorial | 0.10
- 3: N2-C3-C4-C5 -96°; C7-C8-C9-C10 -117°; C3 on C4 equatorial; C9 on C8 equatorial | 0.11
- 4: N2-C3-C4-C5 -65°; C7-C8-C9-C10 -118°; C3 on C4 equatorial; C9 on C8 equatorial | 0.17
- 5: N2-C3-C4-C5 -124°; C7-C8-C9-C10 -123° | 6.05